## Conformers (computed, isolated molecules, atoms numbered as in the SMILES, hydrogens last, ±0.1 kcal/mol)

### FC(F)/C=C/C=C\C=C/c1cccs1

conformer,shape,ΔE (kcal/mol)
1,F1-C2-C4-C5 -124°; C4-C5-C6-C7 177°; C6-C7-C8-C9 172°; C8-C9-C10-C11 -33°,0.00
2,F1-C2-C4-C5 -126°; C4-C5-C6-C7 179°; C6-C7-C8-C9 171°; C8-C9-C10-C11 -32°,0.53
3,F1-C2-C4-C5 -7°; C4-C5-C6-C7 -179°; C6-C7-C8-C9 -171°; C8-C9-C10-C11 33°,0.54
4,F1-C2-C4-C5 -119°; C4-C5-C6-C7 -35°; C6-C7-C8-C9 168°; C8-C9-C10-C11 -31°,2.30
5,F1-C2-C4-C5 -121°; C4-C5-C6-C7 173°; C6-C7-C8-C9 -50°; C8-C9-C10-C11 -27°,2.42

### COC(=O)[C@]1(F)C[C@](N)(CCn2cccn2)CN1

conformer,shape,ΔE (kcal/mol)
1,C1-O2-C3-O4 0°; O2-C3-C5-F6 -67°; C7-C8-N9-H24 -60°; C7-C8-C10-C11 172°; C8-C10-C11-N12 62°,0.00
2,C1-O2-C3-O4 1°; O2-C3-C5-F6 -43°; C7-C8-N9-H24 -180°; C7-C8-C10-C11 82°; C8-C10-C11-N12 -56°; hydrogen bond N9-H···N16 2.28 Å,1.19
3,C1-O2-C3-O4 1°; O2-C3-C5-F6 56°; C7-C8-N9-H24 165°; C7-C8-C10-C11 -165°; C8-C10-C11-N12 -64°; hydrogen bond N9-H···N16 2.30 Å,1.36
4,C1-O2-C3-O4 1°; O2-C3-C5-F6 -159°; C7-C8-N9-H24 42°; C7-C8-C10-C11 169°; C8-C10-C11-N12 60°,2.22
5,C1-O2-C3-O4 -1°; O2-C3-C5-F6 -53°; C7-C8-N9-H24 177°; C7-C8-C10-C11 -163°; C8-C10-C11-N12 -58°,2.91

### COC(=O)[C@]1(F)C[C@@](N)(CCn2cccn2)CN1

conformer,shape,ΔE (kcal/mol)
1,C1-O2-C3-O4 1°; O2-C3-C5-F6 -44°; C7-C8-N9-H24 -154°; C7-C8-C10-C11 -167°; C8-C10-C11-N12 -58°,0.00
2,C1-O2-C3-O4 1°; O2-C3-C5-F6 75°; C7-C8-N9-H24 -177°; C7-C8-C10-C11 -76°; C8-C10-C11-N12 60°; hydrogen bond N18-H···O4 2.22 Å,1.44
3,C1-O2-C3-O4 2°; O2-C3-C5-F6 -160°; C7-C8-N9-H24 56°; C7-C8-C10-C11 -83°; C8-C10-C11-N12 56°,1.50
4,C1-O2-C3-O4 1°; O2-C3-C5-F6 -164°; C7-C8-N9-H24 -164°; C7-C8-C10-C11 -167°; C8-C10-C11-N12 -56°,1.61
5,C1-O2-C3-O4 1°; O2-C3-C5-F6 -167°; C7-C8-N9-H24 -50°; C7-C8-C10-C11 -166°; C8-C10-C11-N12 -58°; hydrogen bond N9-H···N16 2.28 Å,1.71

### COc1ccc(C2=CCC[C@H]2C(N)=O)cc1

conformer,shape,ΔE (kcal/mol)
1,C1-O2-C3-C4 -180°; C5-C6-C7-C8 11°; C10-C11-C12-N13 77°; C11-C12-N13-H28 19°,0.00
2,C1-O2-C3-C4 179°; C5-C6-C7-C8 -169°; C10-C11-C12-N13 79°; C11-C12-N13-H28 18°,0.43
3,C1-O2-C3-C4 1°; C5-C6-C7-C8 -36°; C10-C11-C12-N13 -173°; C11-C12-N13-H28 -18°,0.98